Vibrations of N#C[C@@H]1CC[C@H]2CCNC[C@H]2N1, C9H15N3 (computed, isolated molecules, harmonic):

Harmonic vibrations (cm^-1): 67, 95, 126, 182, 208, 254, 299, 328, 357, 385, 425, 486, 513, 586, 620, 645, 683, 768, 778, 787, 831, 849, 900, 906, 943, 962, 990, 1017, 1040, 1054, 1073, 1105, 1115, 1160, 1167, 1180, 1201, 1229, 1247, 1265, 1311, 1314, 1339, 1346, 1356, 1366, 1374, 1378, 1384, 1395, 1400, 1425, 1485, 1493, 1496, 1497, 1499, 1501, 1512, 2273, 2963, 3019, 3034, 3034, 3036, 3047, 3057, 3078, 3080, 3082, 3094, 3100, 3111, 3522, 3536
Zero-point energy: 151.2 kcal/mol
Entropy at 298.15 K (vibrations below 60 cm^-1 counted as 60): 417.8 J/(mol K)
Rotational constants (GHz): 1.869, 0.682, 0.591